Computed tautomers (isolated molecules, 298.15 K, ±0.4 to 0.8 kcal/mol)

tautomer A: tautomer B | ΔH (A to B) (kcal/mol) | ΔG (A to B) (kcal/mol)
CN(C)C1(N=C(O)N(N)c2n[nH]nc2C#CF)CC1: CN(C)C1(NC(=O)N(N)c2n[nH]nc2C#CF)CC1 | -16.0 | -16.5
CN(C)C1(NC(=O)N(N)c2nn[nH]c2C#CF)CC1: CN(C)C1(NC(=O)N(N)c2n[nH]nc2C#CF)CC1 | -1.6 | -1.6
CN(C)C1(NC(=O)N(N)c2[nH]nnc2C#CF)CC1: CN(C)C1(NC(=O)N(N)c2n[nH]nc2C#CF)CC1 | 1.1 | 1.0
CN(C)C1(N=C(O)N(N)c2[nH]nnc2C#CF)CC1: CN(C)C1(NC(=O)N(N)c2n[nH]nc2C#CF)CC1 | -16.9 | -17.3
C=CCOC(=O)C(N)=[N+]([O-])O: C=CCOC(=O)C(N)[N+](=O)[O-] | -9.1 | -8.8
C=CCOC(O)C(=N)[N+](=O)[O-]: C=CCOC(=O)C(N)[N+](=O)[O-] | -22.5 | -22.4
CCN=C(O)OCCc1ccccc1: CCNC(=O)OCCc1ccccc1 | -19.4 | -19.6
CC(O)=CC(N)CC(C)(C)C: CC(=O)CC(N)CC(C)(C)C | -6.9 | -8.0
C=C(O)CC(N)CC(C)(C)C: CC(=O)CC(N)CC(C)(C)C | -8.8 | -10.4
N=CC(O)NCCF: NCC(=O)NCCF | -23.6 | -24.0
NCC(O)=NCCF: NCC(=O)NCCF | -13.8 | -14.0
NC=C(O)NCCF: NCC(=O)NCCF | -25.6 | -25.8
Fc1cc[nH]c(=S)c1: Fc1ccnc(S)c1 | -1.7 | -2.1
CCNC(O)=CON=O: CCNC(=O)CON=O | -24.2 | -24.2
CCN=C(O)CON=O: CCNC(=O)CON=O | -16.3 | -16.3
N=C(O)c1cnc([N+](=O)[O-])cn1: NC(=O)c1cnc([N+](=O)[O-])cn1 | -12.1 | -12.6
CNC(N)c1nnc[nH]1: CNC(N)c1ncn[nH]1 | -5.6 | -5.5
CNC(N)c1nc[nH]n1: CNC(N)c1ncn[nH]1 | -3.4 | -3.1
COC(O)=CC(=O)OCCN: COC(=O)CC(=O)OCCN | -10.5 | -11.0
COC(=O)C=C(O)OCCN: COC(=O)CC(=O)OCCN | -10.3 | -11.0
CCC1=NN=C(S)C1: CCc1cc(S)n[nH]1 | -15.4 | -15.7
CCC1=NNC(=S)C1: CCc1cc(S)n[nH]1 | -5.7 | -6.3
CCc1cc(=S)[nH][nH]1: CCc1cc(S)n[nH]1 | -10.4 | -11.2
CCc1cc(S)[nH]n1: CCc1cc(S)n[nH]1 | 0.4 | 0.2
C=C(O)OCN(C)C(O)=CC(F)(F)F: CC(=O)OCN(C)C(=O)CC(F)(F)F | -44.1 | -44.4
CC(=O)OCN(C)C(O)=CC(F)(F)F: CC(=O)OCN(C)C(=O)CC(F)(F)F | -16.8 | -17.6
C=C(O)OCN(C)C(=O)CC(F)(F)F: CC(=O)OCN(C)C(=O)CC(F)(F)F | -25.2 | -26.5